Reaction enthalpies from bond strengths (computed, gas phase, 298.15 K, bond dissociation enthalpies in kJ/mol, from a machine-learned potential, ±1.9 kJ/mol)

CSSCCl + C (methane) → CCl (chloromethane) + CSSC (dimethyl disulfide)
Broken: Cl-C in CSSCCl 323.3, C-H in C (methane) 438.0
Formed: Cl-C in CCl (chloromethane) 349.7, C-H in CSSC (dimethyl disulfide) 398.3
ΔH = 761.3 - 748.0 = 13.3 kJ/mol

C#CC1CCCC(S)C1 + N (ammonia) → C#CN (aminoacetylene) + SC1CCCCC1 (mercaptocyclohexane)
Broken: C-C in C#CC1CCCC(S)C1 519.5, N-H in N (ammonia) 448.6
Formed: C-N in C#CN (aminoacetylene) 505.5, C-H in SC1CCCCC1 (mercaptocyclohexane) 414.1
ΔH = 968.1 - 919.6 = 48.5 kJ/mol